Calculated tautomers (gas phase, 298.15 K, machine-learned potential, ±0.018 eV)

{"tautomer_a": "C=CC(N)=COC(C)=O", "tautomer_b": "C=CC(=N)COC(C)=O", "delta_h_a_to_b_ev": 0.005, "delta_g_a_to_b_ev": 0.003, "b_at_equilibrium": 47}
{"tautomer_a": "C=CC(N)=COC(=C)O", "tautomer_b": "C=CC(=N)COC(C)=O", "delta_h_a_to_b_ev": -1.123, "delta_g_a_to_b_ev": -1.151, "b_at_equilibrium": ">99"}
{"tautomer_a": "C=CC(=N)COC(=C)O", "tautomer_b": "C=CC(=N)COC(C)=O", "delta_h_a_to_b_ev": -1.152, "delta_g_a_to_b_ev": -1.212, "b_at_equilibrium": ">99"}